## Calculated reaction thermochemistry (gas phase, 298.15 K, machine-learned potential, ±0.6 kcal/mol)

| reaction | type | heat of reaction (kcal/mol) | ΔG (kcal/mol) |
| --- | --- | --- | --- |
| CCOC(=O)C(N)CO + methane, C → CC(N)CO + CCOC=O | exchange of groups with methane | 8.6 | 6.5 |
| CCOC(=O)C(N)CO + chlorine, ClCl → CC(Cl)OC(=O)C(N)CO + hydrogen chloride, Cl | chlorination of a saturated carbon | -30.5 | -29.7 |
| CCOC(=O)C(N)N + chlorine, ClCl → CCOC(=O)C(N)(N)Cl + hydrogen chloride, Cl | chlorination of a saturated carbon | -35.0 | -34.1 |
| CCOC(=O)C(N)N + methane, C → ethyl acetate, CCOC(C)=O + NCN | exchange of groups with methane | 3.6 | 1.3 |
| CCOC(=O)C(N)O → CCOC(=O)C(N)=O + hydrogen, [H][H] | loss of hydrogen from the alcohol | 4.5 | -4.2 |
| CCOC(=O)C(N)O + chlorine, ClCl → CCOC(=O)C(N)(O)Cl + hydrogen chloride, Cl | chlorination of a saturated carbon | -33.8 | -32.9 |